Relaxed molecules, calculated positions (Å). Atoms in the order of the SMILES, hydrogens last

atom	x (Å)	y (Å)	z (Å)
F1	1.105	4.461	-0.149
C2	0.701	3.179	-0.201
C3	1.589	2.217	-0.647
C4	1.167	0.895	-0.698
C5	-0.124	0.544	-0.304
C6	-0.571	-0.870	-0.316
N7	0.273	-1.840	-1.042
C8	0.182	-1.919	0.410
C9	-0.480	-3.082	1.099
Cl10	-1.953	-3.640	0.260
C11	-0.995	1.542	0.131
C12	-0.589	2.871	0.187
H13	2.585	2.507	-0.951
H14	1.830	0.123	-1.061
H15	-1.642	-1.022	-0.381
H16	-0.331	-2.546	-1.452
H17	1.088	-1.605	0.917
H18	-0.774	-2.814	2.109
H19	0.190	-3.937	1.136
H20	-2.002	1.281	0.429
H21	-1.252	3.655	0.520

Bonds of each atom but hydrogen, with their lengths:
F1: C2 1.345
C2: F1 1.345, C3 1.383, C12 1.382
C3: C2 1.383, C4 1.389, H13 1.081
C4: C3 1.389, C5 1.395, H14 1.080
C5: C4 1.395, C6 1.483, C11 1.394
C6: C5 1.483, N7 1.477, C8 1.481, H15 1.084
N7: C6 1.477, C8 1.457, H16 1.016
C8: C6 1.481, N7 1.457, C9 1.505, H17 1.085
C9: C8 1.505, Cl10 1.785, H18 1.086, H19 1.087
Cl10: C9 1.785
C11: C5 1.394, C12 1.391, H20 1.082
C12: C2 1.382, C11 1.391, H21 1.079

Aromatic bonds: C2:C3, C2:C12, C3:C4, C4:C5, C5:C11, C11:C12

SMILES: Fc1ccc([C@H]2N[C@@H]2CCl)cc1

atom	x (Å)	y (Å)	z (Å)
C1	-0.085	-0.403	-3.374
C2	-1.222	-0.649	-2.614
C3	-1.136	-0.720	-1.226
C4	-2.362	-1.009	-0.389
C5	-2.511	-0.074	0.782
C6	-2.535	-0.537	2.093
C7	-2.670	0.374	3.136
N8	-2.782	1.691	2.962
C9	-2.757	2.129	1.698
C10	-2.623	1.302	0.594
C11	0.102	-0.534	-0.616
C12	1.255	-0.285	-1.362
C13	2.571	-0.064	-0.684
C14	2.696	1.037	0.401
C15	3.673	0.117	1.163
C16	3.083	-1.073	0.376
C17	1.145	-0.225	-2.751
H18	-0.157	-0.348	-4.451
H19	-2.181	-0.784	-3.099
H20	-2.322	-2.036	-0.020
H21	-3.248	-0.936	-1.022
H22	-2.449	-1.594	2.306
H23	-2.689	0.027	4.161
H24	-2.848	3.201	1.567
H25	-2.597	1.724	-0.402
H26	0.164	-0.572	0.466
H27	3.346	0.086	-1.439
H28	1.756	1.149	0.941
H29	3.042	2.019	0.084
H30	3.607	0.093	2.247
H31	4.705	0.310	0.872
H32	2.248	-1.523	0.913
H33	3.754	-1.858	0.038
H34	2.028	-0.031	-3.346

Bonds of each atom but hydrogen, with their lengths:
C1: C2 1.390, C17 1.390, H18 1.081
C2: C1 1.390, C3 1.392, H19 1.083
C3: C2 1.392, C4 1.512, C11 1.393
C4: C3 1.512, C5 1.506, H20 1.092, H21 1.091
C5: C4 1.506, C6 1.391, C10 1.393
C6: C5 1.391, C7 1.391, H22 1.082
C7: C6 1.391, N8 1.333, H23 1.082
N8: C7 1.333, C9 1.338
C9: N8 1.338, C10 1.386, H24 1.084
C10: C5 1.393, C9 1.386, H25 1.082
C11: C3 1.393, C12 1.396, H26 1.084
C12: C11 1.396, C13 1.497, C17 1.395
C13: C12 1.497, C14 1.551, C16 1.550, H27 1.092
C14: C13 1.551, C15 1.543, H28 1.090, H29 1.088
C15: C14 1.543, C16 1.544, H30 1.086, H31 1.089
C16: C13 1.550, C15 1.544, H32 1.090, H33 1.087
C17: C1 1.390, C12 1.395, H34 1.082

Aromatic bonds: C1:C2, C1:C17, C2:C3, C3:C11, C5:C6, C5:C10, C6:C7, C7:N8, N8:C9, C9:C10, C11:C12, C12:C17

SMILES: c1cc(Cc2ccncc2)cc(C2CCC2)c1